A distorted molecule, calculated positions (Å) and forces (eV/Å, ±0.009). Atoms in the order of the SMILES, hydrogens last

C/N=C(\C)C(=O)O

Energy above the relaxed shape: 0.540 eV

atom x y z Fx Fy Fz
C1 0.816 -0.387 -1.686 1.083 -2.822 -1.712
N2 0.471 -0.834 -0.347 0.110 -0.098 -0.231
C3 -0.152 -0.030 0.419 -0.020 0.054 -0.003
C4 -0.592 1.362 0.102 -0.004 0.020 0.018
C5 -0.468 -0.579 1.797 0.010 -0.045 -0.012
O6 -1.050 0.058 2.633 -0.005 0.017 0.009
O7 -0.045 -1.826 1.987 -0.009 0.013 0.016
H8 1.618 0.351 -1.637 0.086 -0.155 -0.086
H9 1.232 -1.404 -2.384 -1.290 3.188 2.135
H10 -0.035 0.072 -2.192 0.034 -0.165 -0.102
H11 -1.022 1.826 0.983 0.000 -0.003 -0.012
H12 0.250 1.956 -0.252 0.006 -0.005 0.001
H13 -1.339 1.347 -0.693 -0.012 0.002 -0.008
H14 0.384 -2.082 1.150 0.010 -0.003 -0.015

Bond to hydrogen, length, relaxed length, force on H away from its neighbour:
C1–H8 1.091 1.091 -0.045
C1–H9 1.302 1.085 -4.048
C1–H10 1.091 1.091 -0.049
C4–H11 1.085 1.085 -0.011
C4–H12 1.090 1.090 0.002
C4–H13 1.091 1.091 0.014
O7–H14 0.975 0.975 0.018